**Tautomeric equilibria (computed, gas phase, 298.15 K, from a machine-learned potential, ±1.8 kJ/mol)**

| tautomer A | tautomer B | ΔH (A to B) (kJ/mol) | ΔG (A to B) (kJ/mol) |
| --- | --- | --- | --- |
| CC(=O)C=NOC(C)=O | C=C(O)C=NOC(C)=O | 28 | 32 |
| CC(=O)C=NOC(C)=O | C=C(O)C=NOC(=C)O | 129 | 136 |
| CC(=O)C=NOC(C)=O | C=C(O)ON=CC(C)=O | 95 | 99 |
| N#CCCC(CC=O)C1CO1 | N#CCCC(C=CO)C1CO1 | 28 | 33 |
| CN(C=CC(F)F)CC=O | CN(C=CO)C=CC(F)F | 21 | 21 |
| CCc1cccnc1CC | CC=C1NC=CC=C1CC | 85 | 84 |